# Calculated bond dissociation enthalpies (isolated molecules, 298.15 K, ±2 kJ/mol)

## N=C(Cc1ccc(F)cc1)c1ccc(Cl)cc1

bond	radicals formed	bond dissociation enthalpy (kJ/mol)
C-C	N=[C]c1ccc(Cl)cc1 + [CH2]c1ccc(F)cc1	322.1
C-C	[CH2]C(=N)c1ccc(Cl)cc1 + Fc1cc[c]cc1	399.7
C-F	N=C(Cc1cc[c]cc1)c1ccc(Cl)cc1 + [F]	529.3
C-C	N=[C]Cc1ccc(F)cc1 + Clc1cc[c]cc1	438.4
C-Cl	N=C(Cc1ccc(F)cc1)c1cc[c]cc1 + [Cl]	406.5
N-H	[N]=C(Cc1ccc(F)cc1)c1ccc(Cl)cc1 + [H]	386.3
C-H	N=C([CH]c1ccc(F)cc1)c1ccc(Cl)cc1 + [H]	358.4
C-H	N=C(Cc1[c]cc(F)cc1)c1ccc(Cl)cc1 + [H]	473.6
C-H	N=C(Cc1c[c]c(F)cc1)c1ccc(Cl)cc1 + [H]	482.6
C-H	N=C(Cc1ccc(F)cc1)c1[c]cc(Cl)cc1 + [H]	466.4
C-H	N=C(Cc1ccc(F)cc1)c1c[c]c(Cl)cc1 + [H]	478.2

## N#CCC1C=CCC1

bond	radicals formed	bond dissociation enthalpy (kJ/mol)
C-C	[C]#N + [CH2]C1C=CCC1	509.1
C-C	[CH2]C#N + [CH]1C=CCC1	284.4
C-H	N#C[CH]C1C=CCC1 + [H]	389.6
C-H	N#CC[C]1C=CCC1 + [H]	349.8
C-H	N#CCC1[C]=CCC1 + [H]	477.9
C-H	N#CCC1C=[C]CC1 + [H]	476.8
C-H	N#CCC1C=C[CH]C1 + [H]	354.0
C-H	N#CCC1[CH]CC=C1 + [H]	406.7